Enthalpies of isomers, computed (isolated molecules, 298.15 K, machine-learned potential, ±0.012 eV)

**C11H10O3**

{"isomer": "O=C(O)/C=C\\c1cccc([C@@H]2CO2)c1", "relative_enthalpy_ev": 0.217}
{"isomer": "O=C(O)/C=C/c1cccc([C@@H]2CO2)c1", "relative_enthalpy_ev": 0.000}

**C12H14F2N4O3S**

{"isomer": "N[C@@]1(F)S[C@@H]2[C@H](NC(=O)N(CO)c3ncccc3F)CO[C@@H]21", "relative_enthalpy_ev": 0.002}
{"isomer": "N[C@@]1(F)S[C@@H]2[C@H]1OC[C@H]2NC(=O)N(CO)c1ncccc1F", "relative_enthalpy_ev": 0.024}
{"isomer": "N[C@@]1(F)S[C@H]2[C@@H](NC(=O)N(CO)c3ncccc3F)CO[C@H]21", "relative_enthalpy_ev": 0.000}

**C10H12OS**

{"isomer": "OCC/C=C/c1cccc(S)c1", "relative_enthalpy_ev": 0.000}
{"isomer": "OCC/C=C\\c1cccc(S)c1", "relative_enthalpy_ev": 0.053}

**C6H10O2**

{"isomer": "CC/C=C/[C@@H](O)C=O", "relative_enthalpy_ev": 1.155}
{"isomer": "C=C(/C=C\\O)COC", "relative_enthalpy_ev": 1.735}
{"isomer": "CO[C@@H]1C[C@H]1C(C)=O", "relative_enthalpy_ev": 1.563}
{"isomer": "OCC1=CCC[C@@H]1O", "relative_enthalpy_ev": 0.936}
{"isomer": "CC(C)/C=C/C(=O)O", "relative_enthalpy_ev": 0.000}